**Reaction enthalpies from bond strengths (computed, isolated molecules, 298.15 K, bond dissociation enthalpies in kJ/mol, ±2 kJ/mol)**

COC(=O)n1cnnc1 + chlorine (ClCl) → O=C(OCCl)n1cnnc1 + hydrogen chloride (Cl); broken C-H in COC(=O)n1cnnc1 421.6, Cl-Cl in chlorine (ClCl) 242.0; formed C-Cl in O=C(OCCl)n1cnnc1 344.0, H-Cl in hydrogen chloride (Cl) 431.1; ΔH 663.6 - 775.1 = -111.5 kJ/mol

C=CC(=C)C(=O)O + chloromethane (CCl) → C=C(C)C(=O)O + vinyl chloride (C=CCl); broken C-C in C=CC(=C)C(=O)O 480.0, C-Cl in chloromethane (CCl) 349.7; formed C-C in C=C(C)C(=O)O 434.9, C-Cl in vinyl chloride (C=CCl) 396.0; ΔH 829.7 - 830.9 = -1.2 kJ/mol